**Electron affinities of radicals, computed (gas phase, 298.15 K, ±2 kJ/mol)**

{"radical": "[O]CC=CC=COC(F)(F)F", "anion": "[O-]CC=CC=COC(F)(F)F", "electron_affinity_kj_per_mol": 223.3}
{"radical": "[O]CCC=CC=CB(O)O", "anion": "[O-]CCC=CC=CB(O)O", "electron_affinity_kj_per_mol": 208.5}
{"radical": "[O]B(O)C=CC=CCCO", "anion": "[O-]B(O)C=CC=CCCO", "electron_affinity_kj_per_mol": 315.6}
{"radical": "[O]CCC=CC=COC(F)(F)F", "anion": "[O-]CCC=CC=COC(F)(F)F", "electron_affinity_kj_per_mol": 211.8}